# Deprotonation enthalpies, computed (gas phase, 298.15 K, ±0.5 kcal/mol)

## O=CCC=Cc1ccccc1

{"ion_formed": "O=C[CH-]C=Cc1ccccc1", "atom": "C", "deprotonation_enthalpy_kcal_per_mol": 341.2}

## NC(N)NC(=O)c1ccccc1

{"ion_formed": "NC(N)[N-]C(=O)c1ccccc1", "atom": "N", "deprotonation_enthalpy_kcal_per_mol": 348.8}
{"ion_formed": "[NH-]C(N)NC(=O)c1ccccc1", "atom": "N", "deprotonation_enthalpy_kcal_per_mol": 376.9}

## CSC1CCC(=O)C(C(C)(C)C)C1

{"ion_formed": "CSC1CCC(=O)[C-](C(C)(C)C)C1", "atom": "C", "deprotonation_enthalpy_kcal_per_mol": 360.2}
{"ion_formed": "CSC1C[CH-]C(=O)C(C(C)(C)C)C1", "atom": "C", "deprotonation_enthalpy_kcal_per_mol": 361.4}

## COCCC(=C=O)C(N)=O

{"ion_formed": "COCCC(=C=O)C([NH-])=O", "atom": "N", "deprotonation_enthalpy_kcal_per_mol": 352.3}

## CCCC=CCC#N

{"ion_formed": "CCCC=C[CH-]C#N", "atom": "C", "deprotonation_enthalpy_kcal_per_mol": 357.5}

## CC(C)(C)c1cc(O)n[nH]1

{"ion_formed": "CC(C)(C)c1cc(O)n[n-]1", "atom": "N", "deprotonation_enthalpy_kcal_per_mol": 351.0}
{"ion_formed": "CC(C)(C)c1cc([O-])n[nH]1", "atom": "O", "deprotonation_enthalpy_kcal_per_mol": 357.0}